# Conformers, calculated (isolated molecules, atoms numbered as in the SMILES, hydrogens last, from a machine-learned potential, ±0.1 kcal/mol)

## CC(=O)CC[C@H](C#N)OC(C)=O

conformer,shape,relative energy (kcal/mol)
1,C1-C2-C4-C5 -164°; C2-C4-C5-C6 66°; C4-C5-C6-C7 -175°; C5-C6-O9-C10 -100°; C6-O9-C10-C11 -177°,0.00
2,C1-C2-C4-C5 -179°; C2-C4-C5-C6 70°; C4-C5-C6-C7 -179°; C5-C6-O9-C10 -164°; C6-O9-C10-C11 -179°,1.22
3,C1-C2-C4-C5 178°; C2-C4-C5-C6 -180°; C4-C5-C6-C7 -62°; C5-C6-O9-C10 -87°; C6-O9-C10-C11 179°,1.42
4,C1-C2-C4-C5 -178°; C2-C4-C5-C6 -180°; C4-C5-C6-C7 59°; C5-C6-O9-C10 -89°; C6-O9-C10-C11 -180°,1.49
5,C1-C2-C4-C5 -177°; C2-C4-C5-C6 -177°; C4-C5-C6-C7 -60°; C5-C6-O9-C10 -161°; C6-O9-C10-C11 -179°,1.50

## CC(=O)CC[C@H](CC(C)=O)OC(C)=O

conformer,shape,relative energy (kcal/mol)
1,C1-C2-C4-C5 164°; C2-C4-C5-C6 -68°; C4-C5-C6-C7 -66°; C5-C6-C7-C8 112°; C6-C7-C8-C9 133°,0.00
2,C1-C2-C4-C5 -142°; C2-C4-C5-C6 75°; C4-C5-C6-C7 66°; C5-C6-C7-C8 -177°; C6-C7-C8-C9 -48°,0.67
3,C1-C2-C4-C5 -174°; C2-C4-C5-C6 179°; C4-C5-C6-C7 -176°; C5-C6-C7-C8 73°; C6-C7-C8-C9 -172°,0.92
4,C1-C2-C4-C5 176°; C2-C4-C5-C6 172°; C4-C5-C6-C7 54°; C5-C6-C7-C8 55°; C6-C7-C8-C9 76°,1.02
5,C1-C2-C4-C5 170°; C2-C4-C5-C6 178°; C4-C5-C6-C7 -77°; C5-C6-C7-C8 173°; C6-C7-C8-C9 159°,1.39

## CC(=O)CC[C@H](N)OC(C)=O

conformer,shape,relative energy (kcal/mol)
1,C1-C2-C4-C5 -55°; C2-C4-C5-C6 -70°; C4-C5-C6-N7 -177°; C5-C6-N7-H20 -61°; C5-C6-O8-C9 -158°,0.00
2,C1-C2-C4-C5 178°; C2-C4-C5-C6 176°; C4-C5-C6-N7 -68°; C5-C6-N7-H20 178°; C5-C6-O8-C9 -83°,1.12
3,C1-C2-C4-C5 -166°; C2-C4-C5-C6 59°; C4-C5-C6-N7 167°; C5-C6-N7-H20 173°; C5-C6-O8-C9 66°,1.51
4,C1-C2-C4-C5 95°; C2-C4-C5-C6 -178°; C4-C5-C6-N7 -66°; C5-C6-N7-H20 178°; C5-C6-O8-C9 -82°,2.29
5,C1-C2-C4-C5 168°; C2-C4-C5-C6 -60°; C4-C5-C6-N7 -49°; C5-C6-N7-H20 177°; C5-C6-O8-C9 -82°,2.34